Computed conformers (isolated molecules, atoms numbered as in the SMILES, hydrogens last, ±0.4 kJ/mol)

CC#CCC(=O)Cc1ccc(Cl)cc1:

conformer	shape	ΔE (kJ/mol)
1	C3-C4-C5-O6 -136°; C4-C5-C7-C8 64°; C5-C7-C8-C9 74°	0.00
2	C3-C4-C5-O6 -137°; C4-C5-C7-C8 63°; C5-C7-C8-C9 -103°	0.03
3	C3-C4-C5-O6 141°; C4-C5-C7-C8 96°; C5-C7-C8-C9 -125°	2.62
4	C3-C4-C5-O6 -140°; C4-C5-C7-C8 -93°; C5-C7-C8-C9 129°	2.76
5	C3-C4-C5-O6 -141°; C4-C5-C7-C8 172°; C5-C7-C8-C9 -98°	5.88

CC#CCC(=O)Cc1ccc(OC)cc1:

conformer	shape	ΔE (kJ/mol)
1	C3-C4-C5-O6 133°; C4-C5-C7-C8 -63°; C5-C7-C8-C9 -76°; C10-C11-O12-C13 0°	0.00
2	C3-C4-C5-O6 -136°; C4-C5-C7-C8 63°; C5-C7-C8-C9 -107°; C10-C11-O12-C13 0°	0.03
3	C3-C4-C5-O6 -134°; C4-C5-C7-C8 63°; C5-C7-C8-C9 75°; C10-C11-O12-C13 -1°	0.05
4	C3-C4-C5-O6 135°; C4-C5-C7-C8 -63°; C5-C7-C8-C9 106°; C10-C11-O12-C13 0°	0.06
5	C3-C4-C5-O6 -133°; C4-C5-C7-C8 63°; C5-C7-C8-C9 76°; C10-C11-O12-C13 -179°	0.10

CC(=O)CC(=O)CC(C)=O:

conformer	shape	ΔE (kJ/mol)
1	C1-C2-C4-C5 161°; C2-C4-C5-O6 145°; C4-C5-C7-C8 -32°; C5-C7-C8-C9 155°	0.00
2	C1-C2-C4-C5 155°; C2-C4-C5-O6 144°; C4-C5-C7-C8 -45°; C5-C7-C8-C9 -156°	0.10
3	C1-C2-C4-C5 -153°; C2-C4-C5-O6 -151°; C4-C5-C7-C8 40°; C5-C7-C8-C9 -173°	0.18
4	C1-C2-C4-C5 175°; C2-C4-C5-O6 -109°; C4-C5-C7-C8 82°; C5-C7-C8-C9 96°	2.62
5	C1-C2-C4-C5 -133°; C2-C4-C5-O6 113°; C4-C5-C7-C8 -66°; C5-C7-C8-C9 -175°	3.61

CC(=O)CC(=O)CC(C)C:

conformer	shape	ΔE (kJ/mol)
1	C1-C2-C4-C5 -86°; C2-C4-C5-O6 91°; C4-C5-C7-C8 166°; C5-C7-C8-C9 169°	0.00
2	C1-C2-C4-C5 88°; C2-C4-C5-O6 -86°; C4-C5-C7-C8 -176°; C5-C7-C8-C9 -72°	1.29
3	C1-C2-C4-C5 -75°; C2-C4-C5-O6 74°; C4-C5-C7-C8 64°; C5-C7-C8-C9 63°	1.92
4	C1-C2-C4-C5 77°; C2-C4-C5-O6 -18°; C4-C5-C7-C8 165°; C5-C7-C8-C9 169°	4.45
5	C1-C2-C4-C5 -165°; C2-C4-C5-O6 99°; C4-C5-C7-C8 164°; C5-C7-C8-C9 -69°	4.49

CC(=O)CC(=O)CCN:

conformer	shape	ΔE (kJ/mol)
1	C1-C2-C4-C5 -88°; C2-C4-C5-O6 114°; C4-C5-C7-C8 122°; C5-C7-C8-N9 -61°; C7-C8-N9-H19 175°	0.00
2	C1-C2-C4-C5 -170°; C2-C4-C5-O6 103°; C4-C5-C7-C8 180°; C5-C7-C8-N9 67°; C7-C8-N9-H19 169°	3.14
3	C1-C2-C4-C5 73°; C2-C4-C5-O6 1°; C4-C5-C7-C8 -175°; C5-C7-C8-N9 67°; C7-C8-N9-H19 169°	4.72
4	C1-C2-C4-C5 -89°; C2-C4-C5-O6 88°; C4-C5-C7-C8 170°; C5-C7-C8-N9 176°; C7-C8-N9-H19 -175°	5.80
5	C1-C2-C4-C5 -167°; C2-C4-C5-O6 -126°; C4-C5-C7-C8 46°; C5-C7-C8-N9 -73°; C7-C8-N9-H19 -177°	6.10

CC(=O)CC(=O)CCO:

conformer	shape	ΔE (kJ/mol)
1	C1-C2-C4-C5 88°; C2-C4-C5-O6 -71°; C4-C5-C7-C8 -65°; C5-C7-C8-O9 73°; C7-C8-O9-H19 -89°; hydrogen bond O9-H···O3 1.90 Å	0.00
2	C1-C2-C4-C5 -91°; C2-C4-C5-O6 89°; C4-C5-C7-C8 171°; C5-C7-C8-O9 63°; C7-C8-O9-H19 -66°; hydrogen bond O9-H···O6 2.18 Å	0.04
3	C1-C2-C4-C5 -167°; C2-C4-C5-O6 100°; C4-C5-C7-C8 170°; C5-C7-C8-O9 64°; C7-C8-O9-H19 -65°; hydrogen bond O9-H···O6 2.15 Å	2.55
4	C1-C2-C4-C5 79°; C2-C4-C5-O6 -35°; C4-C5-C7-C8 176°; C5-C7-C8-O9 -62°; C7-C8-O9-H19 70°; hydrogen bond O9-H···O6 2.22 Å	4.75
5	C1-C2-C4-C5 -90°; C2-C4-C5-O6 71°; C4-C5-C7-C8 49°; C5-C7-C8-O9 60°; C7-C8-O9-H19 -94°; hydrogen bond O9-H···O3 1.98 Å	4.95